Computed conformers of CC(C)[C@@H]1NO[C@@](C)(/C=C\c2ncncn2)C[C@@H]2OC[C@@H](Cl)[C@H]21 (gas phase, atoms numbered as in the SMILES, hydrogens last, machine-learned potential, ±0.1 kcal/mol)

conformer,shape,ΔE (kcal/mol)
1,C1-C2-C4-N5 -67°; O6-C7-C9-C10 176°; C9-C10-C11-N12 8°,0.00
2,C1-C2-C4-N5 58°; O6-C7-C9-C10 177°; C9-C10-C11-N12 7°,0.01
3,C1-C2-C4-N5 -49°; O6-C7-C9-C10 175°; C9-C10-C11-N12 17°,0.60
4,C1-C2-C4-N5 72°; O6-C7-C9-C10 -180°; C9-C10-C11-N12 179°,0.91
5,C1-C2-C4-N5 57°; O6-C7-C9-C10 -178°; C9-C10-C11-N12 -175°,1.79